Calculated reaction enthalpies from bond strengths (isolated molecules, 298.15 K, bond dissociation enthalpies in kJ/mol, ±2 kJ/mol)

CSC1CC(=O)N(N)C1 + [H][H] → N + CSC1CNC(=O)C1; broken N-N in CSC1CC(=O)N(N)C1 315, H-H in [H][H] 435; formed N-H in N 449, N-H in CSC1CNC(=O)C1 450; ΔH 750 - 899 = -149 kJ/mol